Computed reaction thermochemistry (gas phase, 298.15 K, machine-learned potential, ±3 kJ/mol)

reaction: type | ΔH (kJ/mol) | Gibbs energy of reaction (kJ/mol)
- ClC1CCCC(Cc2ccccc2)N1 + O ⇌ OC1CCCC(Cc2ccccc2)N1 + Cl: exchange of chlorine for hydroxyl | 24.1 | 25.8
- ClC1CCCCN1 + ClCl ⇌ ClC1CCCC(Cl)N1 + Cl: chlorination of a saturated carbon | -132.1 | -129.6
- FC(F)(F)C1CCCC(Br)N1 + C ⇌ CC1CCCC(Br)N1 + FC(F)F: exchange of groups with methane | 26.6 | 18.9
- FC(F)(F)C1CCCC(C(F)(F)F)N1 + ClCl ⇌ FC(F)(F)C1CCC(Cl)C(C(F)(F)F)N1 + Cl: chlorination of a saturated carbon | -113.3 | -110.3
- FC(F)(F)C1CCCC(S)N1 + ClCl ⇌ FC(F)(F)C1CCCC(S)(Cl)N1 + Cl: chlorination of a saturated carbon | -138.7 | -134.9
- FC(F)(F)C1CCCC(c2ccccc2)N1 + ClCl ⇌ FC(F)(F)C1CCCC(c2ccccc2Cl)N1 + Cl: chlorination of the aromatic ring | -123.6 | -119.9
- FC(F)(F)C1CCCCN1 + ClCl ⇌ FC(F)(F)C1CCCC(Cl)N1 + Cl: chlorination of a saturated carbon | -150.5 | -148.1
- FC1CCCC(C(F)(F)F)N1 + C ⇌ CC1CCCC(F)N1 + FC(F)F: exchange of groups with methane | 29.8 | 22.4